Computed bonds broken and formed (gas phase, 298.15 K, bond dissociation enthalpies in kcal/mol, ±0.4 kcal/mol)

C1=CC1C1CC1 + [H][H] → C1CC1 + C1=CC1
Broken: C-C in C1=CC1C1CC1 99.3, H-H in [H][H] 104.1
Formed: C-H in C1CC1 108.7, C-H in C1=CC1 100.1
ΔH = 203.4 - 208.8 = -5.4 kcal/mol

CC(Cl)CCCO + [H][H] → CC(C)Cl + CCO
Broken: C-C in CC(Cl)CCCO 89.9, H-H in [H][H] 104.1
Formed: C-H in CC(C)Cl 101.6, C-H in CCO 101.9
ΔH = 194.0 - 203.5 = -9.5 kcal/mol